Reaction energies (computed, gas phase, 298.15 K, ±2 to 5 kJ/mol)

reaction: type; ΔH (kJ/mol); ΔG (kJ/mol); log10 K
COc1ccc(-c2cccc(S(C)(=O)=O)c2)cc1 + ClCl = COc1ccc(-c2cccc(S(=O)(=O)CCl)c2)cc1 + Cl: chlorination of a saturated carbon; -97.2; -93.5; 16.4
COc1ccc(-c2cccc(S(C)(=O)=O)c2)cc1 + ClCl = COc1ccc(-c2cccc(S(C)(=O)=O)c2)c(Cl)c1 + Cl: chlorination of the aromatic ring; -116.1; -112.6; 19.7
COc1ccc(-c2cccc(S(C)(=O)=O)c2)cc1 + O[N+](=O)[O-] = COc1ccc(-c2cc(S(C)(=O)=O)ccc2[N+](=O)[O-])cc1 + O: nitration of the aromatic ring with nitric acid; -101.4; -95.6; 16.7
COc1ccc(-c2cccc(S(C)(=O)=O)c2)cc1 + O[N+](=O)[O-] = COc1ccc(-c2cc([N+](=O)[O-])cc(S(C)(=O)=O)c2)cc1 + O: nitration of the aromatic ring with nitric acid; -119.6; -113.2; 19.8
COc1ccc(-c2cccc(S(C)(=O)=O)c2)cc1 + ClCl = COc1ccc(-c2cc(S(C)(=O)=O)ccc2Cl)cc1 + Cl: chlorination of the aromatic ring; -113.8; -111.1; 19.5
COc1ccc(-c2cccc(S(C)(=O)=O)c2)cc1 + ClCl = CS(=O)(=O)c1cccc(-c2ccc(OCCl)cc2)c1 + Cl: chlorination of a saturated carbon; -125.0; -121.0; 21.2
CC(C)(C)N1CC1CF + ClCl = CC(C)(CCl)N1CC1CF + Cl: chlorination of a saturated carbon; -120.4; -117.2; 20.5
CC(C)(C)N1CC1CF + C = CC + CC(C)N1CC1CF: exchange of groups with methane; 12.8; 7.8; -1.4
CC(C)(C)N1CC1CF + C = CC1CN1C(C)(C)C + CF: exchange of groups with methane; 21.9; 17.3; -3.0
CC(C)(C)N1CC1CF + ClCl = CC(C)(C)N1C(Cl)C1CF + Cl: chlorination of a saturated carbon; -125.2; -122.8; 21.5
C=CCOCS(C)=O + C = C=CC + COCS(C)=O: exchange of groups with methane; 17.9; 8.9; -1.6
C=CCOCS(C)=O + Cl = CS(=O)COCCCCl: addition of hydrogen chloride to the C=C bond; -69.3; -22.9; 4.0
C=CCOCS(C)=O + C=CC=C = CS(=O)COCC1CC=CCC1: Diels-Alder reaction with 1,3-butadiene; -172.0; -108.3; 19.0
C=CCOCS(C)=O + BrBr = CS(=O)COCC(Br)CBr: addition of bromine to the C=C bond; -124.0; -74.1; 13.0
C=CCOCS(C)=O + O = CC(O)COCS(C)=O: addition of water to the C=C bond; -60.8; -7.8; 1.4
C=CCOCS(C)=O + ClCl = C=CCOCS(=O)CCl + Cl: chlorination of a saturated carbon; -108.7; -104.7; 18.3
C=CCOCS(C)=O + ClCl = C=CCOC(Cl)S(C)=O + Cl: chlorination of a saturated carbon; -128.6; -125.3; 22.0
C=CCOCS(C)=O + O = CS(=O)COCCCO: addition of water to the C=C bond; -48.3; 5.4; -0.9
CC#CCCC(=O)O + C = CC#CCC + CC(=O)O: exchange of groups with methane; 10.4; 1.0; -0.2
CC#CCCC(=O)O = CC#CCC + O=C=O: loss of carbon dioxide; -27.6; -70.5; 12.3
CC#CCCC(=O)O + C = CC#CCCC + O=CO: exchange of groups with methane; 40.2; 33.5; -5.9
CC#CCCC(=O)O + ClCl = CC#CCC(Cl)C(=O)O + Cl: chlorination of a saturated carbon; -105.2; -101.5; 17.8
CC#CCCC(=O)O + [H][H] = CC=CCCC(=O)O: hydrogenation of the C#C bond to C=C; -161.4; -119.5; 20.9
CC#CCCC(=O)O + CN = CC#CCCC(=O)NC + O: condensation of the acid with methylamine; -25.5; -21.2; 3.7
CC#CCCC(=O)O + CO = CC#CCCC(=O)OC + O: esterification with methanol; -20.3; -15.3; 2.7
CC#CCCC(=O)O + ClCl = CC#CC(Cl)CC(=O)O + Cl: chlorination of a saturated carbon; -110.6; -107.5; 18.8
C#CC1CC(c2ccccc2)CCC1=O + ClCl = C#CC1CC(Cl)(c2ccccc2)CCC1=O + Cl: chlorination of a saturated carbon; -122.8; -118.3; 20.7
C#CC1CC(c2ccccc2)CCC1=O + O[N+](=O)[O-] = C#CC1CC(c2cccc([N+](=O)[O-])c2)CCC1=O + O: nitration of the aromatic ring with nitric acid; -127.7; -120.7; 21.2
C#CC1CC(c2ccccc2)CCC1=O + [H][H] = C=CC1CC(c2ccccc2)CCC1=O: hydrogenation of the C#C bond to C=C; -171.0; -134.6; 23.6
C#CC1CC(c2ccccc2)CCC1=O + O = C#CC1CC(c2ccccc2)CCC1(O)O: hydration of the carbonyl group; -37.6; 12.6; -2.2
C#CC1CC(c2ccccc2)CCC1=O + C = C#C + CC1CC(c2ccccc2)CCC1=O: exchange of groups with methane; 20.4; 20.3; -3.6
C#CC1CC(c2ccccc2)CCC1=O + CN = C#CC1CC(c2ccccc2)CCC1=NC + O: imine formation with methylamine; -4.9; 0.3; -0.1
C#CC1CC(c2ccccc2)CCC1=O + ClCl = C#CC1CC(c2cccc(Cl)c2)CCC1=O + Cl: chlorination of the aromatic ring; -123.6; -120.7; 21.2
C#CC1CC(c2ccccc2)CCC1=O + ClCl = C#CC1(Cl)CC(c2ccccc2)CCC1=O + Cl: chlorination of a saturated carbon; -108.4; -105.4; 18.5
CC(=O)c1c[nH]cn1 + O = CC(O)(O)c1c[nH]cn1: hydration of the carbonyl group; -8.0; 41.8; -7.3
CC(=O)c1c[nH]cn1 + ClCl = O=C(CCl)c1c[nH]cn1 + Cl: chlorination of a saturated carbon; -102.9; -100.3; 17.6
CC(=O)c1c[nH]cn1 + C#N = CC(O)(C#N)c1c[nH]cn1: addition of hydrogen cyanide to the carbonyl group; -31.8; 16.4; -2.9
CC(=O)c1c[nH]cn1 + O[N+](=O)[O-] = CC(=O)c1c[nH]c([N+](=O)[O-])n1 + O: nitration of the aromatic ring with nitric acid; -106.1; -100.5; 17.6
CC(=O)c1c[nH]cn1 + O[N+](=O)[O-] = CC(=O)c1nc[nH]c1[N+](=O)[O-] + O: nitration of the aromatic ring with nitric acid; -85.9; -80.1; 14.0
CC(=O)c1c[nH]cn1 + C = CC=O + Cc1c[nH]cn1: exchange of groups with methane; 48.4; 39.2; -6.9
CC(=O)c1c[nH]cn1 + CO = COC(C)(O)c1c[nH]cn1: addition of methanol to the carbonyl group; -25.9; 30.4; -5.3
CC(=O)c1c[nH]cn1 + [H][H] = CC(O)c1c[nH]cn1: hydrogenation of the C=O bond; -48.6; -10.6; 1.9